Calculated geometry (gas phase, Å, at the energy minimum):

31
C10H14N4O3
N 1.53 1.54 0.95
H -1.94 1.23 3.73
H 2.43 0.85 -1.47
H 0.25 1.37 3.95
H 4.34 3.59 -0.01
H -1.14 2.04 1.06
N -0.16 2.15 3.46
H -0.17 2.95 4.08
O -0.71 0.13 1.72
N -0.69 -2.32 -2.47
H -1.61 -1.59 -0.03
H -1.42 -4.22 -2.66
C -1.47 -3.40 -1.94
C -1.53 1.31 1.77
N -1.50 1.87 3.08
O -2.81 -3.02 -1.71
C -0.16 -0.12 0.48
C 2.57 2.31 0.60
H -0.05 -2.57 -3.21
C -0.72 -1.08 -0.35
H -1.10 -3.75 -0.98
C 3.51 2.98 0.27
H 2.30 -0.45 -3.35
H 1.02 1.78 1.80
C -0.15 -1.37 -1.59
H -2.56 1.05 1.52
C 0.99 -0.65 -1.97
O 1.51 -0.98 -3.20
H -3.10 -2.54 -2.49
C 1.54 0.31 -1.15
C 0.98 0.59 0.09
SMILES: C#CNc1cc(O)c(NCO)cc1OCNN

18
C7H4F3N3O
C -1.65 -3.14 0.63
N 2.02 -0.87 -1.23
C 0.87 -1.06 -0.60
H -0.84 -0.28 0.46
C 0.08 -0.05 -0.04
O 0.02 2.38 0.28
H -2.54 -3.46 1.12
N 0.48 -2.39 -0.53
C -0.64 -2.80 0.08
F -2.13 1.85 0.08
H 1.11 -3.05 -0.96
C 0.59 1.21 -0.18
F -1.51 3.58 1.19
N 2.49 0.37 -1.35
H 2.23 2.37 -0.98
F -1.18 1.61 1.99
C 1.81 1.39 -0.85
C -1.19 2.34 0.88
SMILES: C#CNc1cc(OC(F)(F)F)cnn1